Bond dissociation enthalpies (computed, isolated molecules, 298.15 K, from a machine-learned potential, ±0.02 eV):

**CC(=O)CC(C)C(N)=O**

bond: radicals formed; bond dissociation enthalpy (eV)
- C-C: methyl radical, [CH3] + CC(C[C]=O)C(N)=O; 3.737
- C-C: acetyl radical, C[C]=O + [CH2]C(C)C(N)=O; 3.760
- C-C: [CH2]C(C)=O + C[CH]C(N)=O; 3.448
- C-C: CC(=O)C[CH]C(N)=O + methyl radical, [CH3]; 3.699
- C-C: C[CH]CC(C)=O + N[C]=O; 3.821
- C-N: CC(=O)CC(C)[C]=O + amino radical, [NH2]; 4.356
- C-H: [CH2]C(=O)CC(C)C(N)=O + hydrogen atom, [H]; 4.183
- C-H: CC(=O)[CH]C(C)C(N)=O + hydrogen atom, [H]; 3.951
- C-H: C[C](CC(C)=O)C(N)=O + hydrogen atom, [H]; 4.004
- C-H: [CH2]C(CC(C)=O)C(N)=O + hydrogen atom, [H]; 4.433
- N-H: CC(=O)CC(C)C([NH])=O + hydrogen atom, [H]; 4.877

**CC(C)(C)c1cc(Cc2ccccc2)n[nH]1**

- C-C: methyl radical, [CH3] + C[C](C)c1cc(Cc2ccccc2)n[nH]1; 3.296
- C-C: tert-butyl radical, C[C](C)C + [c]1cc(Cc2ccccc2)n[nH]1; 4.654
- C-C: CC(C)(C)c1c[c]n[nH]1 + benzyl radical, [CH2]c1ccccc1; 4.190
- C-C: [CH2]c1cc(C(C)(C)C)[nH]n1 + phenyl radical, [c]1ccccc1; 4.026
- C-H: [CH2]C(C)(C)c1cc(Cc2ccccc2)n[nH]1 + hydrogen atom, [H]; 4.424
- C-H: CC(C)(C)c1[c]c(Cc2ccccc2)n[nH]1 + hydrogen atom, [H]; 5.208
- C-H: CC(C)(C)c1cc([CH]c2ccccc2)n[nH]1 + hydrogen atom, [H]; 3.547
- C-H: CC(C)(C)c1cc(Cc2[c]cccc2)n[nH]1 + hydrogen atom, [H]; 4.877
- C-H: CC(C)(C)c1cc(Cc2c[c]ccc2)n[nH]1 + hydrogen atom, [H]; 4.871
- C-H: CC(C)(C)c1cc(Cc2cc[c]cc2)n[nH]1 + hydrogen atom, [H]; 4.891
- N-H: CC(C)(C)C1=CC(Cc2ccccc2)=N[N]1 + hydrogen atom, [H]; 4.418

**O=CC(Cl)C=CC1CO1**

- C-C: formyl radical, [CH]=O + Cl[CH]C=CC1CO1; 2.790
- C-Cl: O=C[CH]C=CC1CO1 + chlorine atom, [Cl]; 2.620
- C-C: O=C[CH]Cl + [CH]=CC1CO1; 3.922
- C-C: [CH]=CC(Cl)C=O + [CH]1CO1; 4.708
- C-H: O=[C]C(Cl)C=CC1CO1 + hydrogen atom, [H]; 3.975
- C-H: O=C[C](Cl)C=CC1CO1 + hydrogen atom, [H]; 3.335
- C-H: O=CC(Cl)[C]=CC1CO1 + hydrogen atom, [H]; 4.808
- C-H: O=CC(Cl)C=[C]C1CO1 + hydrogen atom, [H]; 4.753
- C-H: O=CC(Cl)C=C[C]1CO1 + hydrogen atom, [H]; 3.980
- C-H: O=CC(Cl)C=CC1[CH]O1 + hydrogen atom, [H]; 4.503

**CN(C)c1ccc(N[N+](=O)[O-])cc1**

- C-N: methyl radical, [CH3] + C[N]c1ccc(N[N+](=O)[O-])cc1; 3.038
- C-N: C[N]C + O=[N+]([O-])Nc1cc[c]cc1; 4.154
- C-N: CN(C)c1cc[c]cc1 + [NH][N+](=O)[O-]; 4.524
- C-H: [CH2]N(C)c1ccc(N[N+](=O)[O-])cc1 + hydrogen atom, [H]; 3.924
- C-H: CN(C)c1[c]cc(N[N+](=O)[O-])cc1 + hydrogen atom, [H]; 4.841
- C-H: CN(C)c1c[c]c(N[N+](=O)[O-])cc1 + hydrogen atom, [H]; 4.908
- N-H: CN(C)c1ccc([N][N+](=O)[O-])cc1 + hydrogen atom, [H]; 3.590
- N-N: CN(C)c1ccc([NH])cc1 + O=[N+][O-]; 1.403

**CP(C)CC(=O)N=[N+]=[N-]**

- C-P: methyl radical, [CH3] + C[P]CC(=O)N=[N+]=[N-]; 3.247
- C-P: C[P]C + [CH2]C(=O)N=[N+]=[N-]; 3.037
- C-C: [CH2]P(C)C + [N-]=[N+]=N[C]=O; 3.750
- C-N: CP(C)C[C]=O + [N]=[N+]=[N-]; 3.399
- C-H: [CH2]P(C)CC(=O)N=[N+]=[N-] + hydrogen atom, [H]; 4.258
- C-H: CP(C)[CH]C(=O)N=[N+]=[N-] + hydrogen atom, [H]; 3.879

**CC(=O)OC(Br)Cc1ccc(C(F)(F)F)cc1**

- C-C: methyl radical, [CH3] + O=[C]OC(Br)Cc1ccc(C(F)(F)F)cc1; 4.183
- C-O: acetyl radical, C[C]=O + [O]C(Br)Cc1ccc(C(F)(F)F)cc1; 4.237
- C-O: CC([O])=O + FC(F)(F)c1ccc(C[CH]Br)cc1; 3.835
- C-Br: CC(=O)O[CH]Cc1ccc(C(F)(F)F)cc1 + bromine atom, [Br]; 3.005
- C-C: CC(=O)O[CH]Br + [CH2]c1ccc(C(F)(F)F)cc1; 3.470
- C-C: [CH2]C(Br)OC(C)=O + FC(F)(F)c1cc[c]cc1; 4.444
- C-C: CC(=O)OC(Br)Cc1cc[c]cc1 + F[C](F)F; 4.796
- C-F: CC(=O)OC(Br)Cc1ccc([C](F)F)cc1 + fluorine atom, [F]; 5.165
- C-H: [CH2]C(=O)OC(Br)Cc1ccc(C(F)(F)F)cc1 + hydrogen atom, [H]; 4.279
- C-H: CC(=O)O[C](Br)Cc1ccc(C(F)(F)F)cc1 + hydrogen atom, [H]; 4.344
- C-H: CC(=O)OC(Br)[CH]c1ccc(C(F)(F)F)cc1 + hydrogen atom, [H]; 3.905
- C-H: CC(=O)OC(Br)Cc1[c]cc(C(F)(F)F)cc1 + hydrogen atom, [H]; 4.914
- C-H: CC(=O)OC(Br)Cc1c[c]c(C(F)(F)F)cc1 + hydrogen atom, [H]; 4.956

**Nc1nc[nH]n1**

- C-N: amino radical, [NH2] + [c]1nc[nH]n1; 4.935
- N-H: [NH]c1nc[nH]n1 + hydrogen atom, [H]; 4.144
- C-H: Nc1n[c][nH]n1 + hydrogen atom, [H]; 5.128
- N-H: NC1=N[N]C=N1 + hydrogen atom, [H]; 4.025

**CC(C)(CC(=O)O)C(F)(F)F**

- C-C: methyl radical, [CH3] + C[C](CC(=O)O)C(F)(F)F; 3.893
- C-C: C[C](C)C(F)(F)F + [CH2]C(=O)O; 3.626
- C-C: [CH2]C(C)(C)C(F)(F)F + O=[C]O; 4.010
- C-O: CC(C)(C[C]=O)C(F)(F)F + hydroxyl radical, [OH]; 4.743
- C-C: C[C](C)CC(=O)O + F[C](F)F; 4.215
- C-F: CC(C)(CC(=O)O)[C](F)F + fluorine atom, [F]; 5.541
- C-H: [CH2]C(C)(CC(=O)O)C(F)(F)F + hydrogen atom, [H]; 4.474
- C-H: CC(C)([CH]C(=O)O)C(F)(F)F + hydrogen atom, [H]; 4.139
- O-H: CC(C)(CC([O])=O)C(F)(F)F + hydrogen atom, [H]; 4.767